Molecules relaxed and distorted: computed positions (Å); atoms in the order of the SMILES, hydrogens last

COC(CC(F)(F)F)(OC)C(=O)O

Relaxed:
22
positions
C -2.52 0.11 -0.23
O -1.26 0.15 -0.90
C -0.17 -0.24 -0.13
C 0.98 -0.34 -1.12
C 2.34 -0.57 -0.50
F 2.82 0.52 0.10
F 2.32 -1.55 0.41
F 3.22 -0.92 -1.44
O 0.06 0.64 0.95
C 0.18 2.02 0.60
C -0.45 -1.62 0.52
O -0.65 -2.59 -0.16
O -0.49 -1.65 1.85
H -3.24 0.53 -0.92
H -2.50 0.71 0.68
H -2.79 -0.92 0.01
H 1.02 0.56 -1.72
H 0.76 -1.18 -1.77
H 0.23 2.56 1.55
H -0.69 2.35 0.04
H 1.09 2.20 0.04
H -0.27 -0.75 2.16

0.15 eV higher:
22
positions
C -2.52 0.11 -0.23
O -1.26 0.15 -0.90
C -0.17 -0.24 -0.13
C 0.98 -0.34 -1.12
C 2.34 -0.57 -0.50
F 2.82 0.52 0.10
F 2.32 -1.55 0.41
F 3.22 -0.92 -1.44
O 0.06 0.64 0.95
C 0.18 2.02 0.60
C -0.45 -1.62 0.52
O -0.65 -2.59 -0.16
O -0.49 -1.65 1.85
H -3.24 0.53 -0.92
H -2.50 0.71 0.68
H -2.79 -0.92 0.01
H 1.02 0.56 -1.72
H 0.78 -1.12 -1.72
H 0.23 2.56 1.55
H -0.69 2.35 0.04
H 1.09 2.20 0.04
H -0.27 -0.75 2.16

COCCSCC(=O)O

Relaxed:
19
positions
C 2.47 0.28 -0.16
O 1.09 0.16 0.10
C 0.46 1.43 0.24
C -1.01 1.23 0.53
S -2.01 0.60 -0.83
C -1.44 -1.11 -1.04
C -1.56 -1.93 0.23
O -2.52 -2.61 0.49
O -0.52 -1.85 1.07
H 2.64 0.82 -1.09
H 2.87 -0.73 -0.25
H 2.98 0.80 0.66
H 0.93 1.98 1.06
H 0.59 2.00 -0.69
H -1.14 0.61 1.42
H -1.45 2.21 0.74
H -0.42 -1.13 -1.43
H -2.12 -1.53 -1.77
H 0.15 -1.23 0.72

0.23 eV higher:
19
positions
C 2.47 0.28 -0.16
O 1.09 0.16 0.10
C 0.46 1.43 0.24
C -1.02 1.18 0.60
S -2.01 0.60 -0.83
C -1.44 -1.11 -1.04
C -1.56 -1.93 0.23
O -2.52 -2.61 0.49
O -0.52 -1.85 1.07
H 2.64 0.82 -1.09
H 2.87 -0.73 -0.25
H 2.98 0.80 0.66
H 0.93 1.98 1.06
H 0.59 2.00 -0.69
H -1.14 0.61 1.42
H -1.45 2.21 0.74
H -0.42 -1.13 -1.43
H -2.12 -1.53 -1.77
H 0.15 -1.23 0.72

CN(CCCO)C(=O)CCO

8.30 eV higher:
26
positions
C -0.02 -0.33 -2.13
N -0.36 -0.32 -0.76
C -1.76 -0.47 -0.17
C -2.35 0.92 -0.01
C -1.77 1.68 0.99
O -1.65 1.00 2.33
C 0.54 -0.69 0.00
O 0.37 -0.79 1.32
C 1.89 -0.61 -0.27
C 2.93 -0.71 0.70
O 2.83 -1.80 1.48
H 0.17 0.84 -2.44
H -1.07 -0.29 -2.47
H 0.67 -0.68 -2.42
H -2.53 -0.84 -1.14
H -1.87 -0.96 0.74
H -2.25 1.46 -1.14
H -3.48 0.84 0.45
H -2.11 2.77 1.18
H -0.57 1.93 0.68
H -0.93 0.44 2.10
H 2.16 -1.30 -1.13
H 2.18 0.30 -0.72
H 4.09 -0.58 0.54
H 3.03 0.16 1.52
H 1.97 -1.91 1.84

Relaxed:
26
positions
C -0.14 -0.12 -2.15
N -0.41 -0.46 -0.77
C -1.81 -0.45 -0.33
C -2.36 0.95 -0.13
C -1.61 1.74 0.94
O -1.65 1.10 2.20
C 0.57 -0.60 0.15
O 0.32 -0.76 1.35
C 2.00 -0.58 -0.35
C 2.98 -0.69 0.81
O 2.86 -1.92 1.49
H 0.09 0.94 -2.28
H -1.03 -0.35 -2.74
H 0.68 -0.71 -2.55
H -2.39 -0.98 -1.08
H -1.86 -1.01 0.60
H -2.33 1.51 -1.07
H -3.41 0.86 0.17
H -2.08 2.71 1.07
H -0.58 1.92 0.63
H -1.01 0.38 2.16
H 2.15 -1.42 -1.03
H 2.18 0.34 -0.91
H 4.00 -0.64 0.42
H 2.84 0.15 1.49
H 1.99 -1.90 1.89

FC(F)(F)OCN=C=S

Relaxed:
11
positions
F 0.17 1.84 1.50
C -0.66 0.92 0.99
F -1.90 1.29 1.24
F -0.41 -0.22 1.64
O -0.52 0.79 -0.34
C 0.76 0.34 -0.78
N 0.83 -1.08 -0.91
C 0.08 -2.02 -0.80
S -0.79 -3.32 -0.69
H 0.90 0.78 -1.76
H 1.53 0.67 -0.10

5.97 eV higher:
11
positions
F 0.15 2.01 1.36
C -0.59 1.03 1.16
F -1.89 1.23 1.31
F -0.45 -0.15 1.60
O -0.49 0.84 -0.20
C 0.58 0.31 -0.83
N 0.75 -1.19 -0.88
C 0.24 -2.02 -0.77
S -0.66 -3.34 -0.66
H 0.85 0.78 -1.78
H 1.51 0.64 0.04

CC(=O)NCC(=O)OOC(C)=O

Relaxed:
21
positions
C 3.77 -0.54 1.87
C 2.99 0.42 1.02
O 3.40 1.53 0.73
N 1.78 -0.01 0.59
C 0.94 0.84 -0.20
C -0.27 0.06 -0.64
O -0.54 -1.06 -0.33
O -1.02 0.86 -1.45
O -2.20 0.17 -1.85
C -3.14 0.19 -0.83
C -4.34 -0.57 -1.30
O -2.95 0.71 0.22
H 4.78 -0.63 1.47
H 3.31 -1.53 1.93
H 3.85 -0.13 2.88
H 1.42 -0.93 0.83
H 0.61 1.72 0.36
H 1.48 1.21 -1.08
H -4.54 -0.38 -2.35
H -5.19 -0.28 -0.69
H -4.15 -1.63 -1.17

0.28 eV higher:
21
positions
C 3.76 -0.52 1.85
C 2.99 0.43 1.04
O 3.36 1.53 0.78
N 1.78 -0.03 0.61
C 0.95 0.84 -0.18
C -0.27 0.05 -0.68
O -0.53 -1.09 -0.31
O -1.03 0.86 -1.45
O -2.21 0.14 -1.84
C -3.12 0.19 -0.84
C -4.34 -0.56 -1.32
O -2.97 0.72 0.24
H 4.77 -0.62 1.46
H 3.34 -1.53 1.92
H 3.86 -0.13 2.91
H 1.44 -0.92 0.81
H 0.61 1.73 0.39
H 1.47 1.21 -1.06
H -4.52 -0.34 -2.34
H -5.17 -0.32 -0.66
H -4.11 -1.62 -1.16

CC(=O)Nn1ccnn1

Relaxed:
15
positions
C -1.87 0.07 -0.54
C -1.61 0.11 0.94
O -2.46 0.09 1.80
N -0.27 0.22 1.32
N 0.72 -0.14 0.44
C 1.58 0.70 -0.19
C 2.32 -0.14 -0.98
N 1.88 -1.42 -0.80
N 0.90 -1.42 0.06
H -1.61 -0.91 -0.93
H -2.93 0.26 -0.69
H -1.28 0.81 -1.07
H -0.08 -0.06 2.28
H 1.58 1.75 0.00
H 3.13 0.08 -1.65

0.32 eV higher:
15
positions
C -1.91 0.09 -0.53
C -1.61 0.14 0.93
O -2.46 0.07 1.79
N -0.27 0.22 1.32
N 0.65 -0.16 0.42
C 1.55 0.73 -0.17
C 2.29 -0.13 -0.92
N 1.85 -1.40 -0.81
N 0.89 -1.42 0.06
H -1.65 -0.90 -0.94
H -2.93 0.27 -0.68
H -1.25 0.81 -1.04
H -0.09 -0.08 2.28
H 1.60 1.75 -0.04
H 3.14 0.07 -1.67